# Tautomers (computed, gas phase, 298.15 K, ±0.3 to 0.8 kcal/mol)

| tautomer A | tautomer B | ΔH (A to B) (kcal/mol) | ΔG (A to B) (kcal/mol) | B at equilibrium (%) |
| --- | --- | --- | --- | --- |
| NC1C(=C(O)O)C(=[N+]([O-])O)Nc2onnc21 | NC1c2nnoc2NC([N+](=O)[O-])C1C(=O)O | -18.9 | -18.9 | >99 |
| NC1C2=NNOC2=NC([N+](=O)[O-])C1C(=O)O | NC1c2nnoc2NC([N+](=O)[O-])C1C(=O)O | -18.9 | -18.4 | >99 |
| NC1C(=C(O)O)C([N+](=O)[O-])Nc2onnc21 | NC1c2nnoc2NC([N+](=O)[O-])C1C(=O)O | -15.8 | -15.3 | >99 |
| NC1C2=NNOC2=NC(=[N+]([O-])O)C1C(=O)O | NC1c2nnoc2NC([N+](=O)[O-])C1C(=O)O | -25.0 | -25.2 | >99 |
| N=C(O)CNC(O)=NCO | NC(=O)CNC(=O)NCO | -28.5 | -28.3 | >99 |
| NC(O)=CN=C(O)NCO | NC(=O)CNC(=O)NCO | -37.2 | -37.2 | >99 |
| NC(O)=CNC(=O)NCO | NC(=O)CNC(=O)NCO | -23.8 | -23.3 | >99 |
| N=C(O)CN=C(O)NCO | NC(=O)CNC(=O)NCO | -29.5 | -29.9 | >99 |
| OC1=C(Cc2ccccc2)CC(Br)O1 | O=C1OC(Br)CC1Cc1ccccc1 | -23.1 | -22.7 | >99 |
| COC(O)=Cc1ccccc1 | COC(=O)Cc1ccccc1 | -21.8 | -22.2 | >99 |
| C=c1ccc(=C(CCc2ccccc2)NO)cc1 | Cc1ccc(C(CCc2ccccc2)N=O)cc1 | -15.5 | -16.6 | >99 |
| Cc1ccc(C(CCc2ccccc2)=NO)cc1 | Cc1ccc(C(CCc2ccccc2)N=O)cc1 | 17.7 | 17.3 | <1 |
| CC(O)=Nc1cccc(C(O)=NCN(C)C)c1 | CC(=O)Nc1cccc(C(=O)NCN(C)C)c1 | -19.1 | -20.1 | >99 |
| CC(=O)Nc1cccc(C(O)=NCN(C)C)c1 | CC(=O)Nc1cccc(C(=O)NCN(C)C)c1 | -8.9 | -9.3 | >99 |
| CC(O)=Nc1cccc(C(=O)NCN(C)C)c1 | CC(=O)Nc1cccc(C(=O)NCN(C)C)c1 | -10.6 | -11.2 | >99 |
| C=C(O)Nc1cccc(C(=O)NCN(C)C)c1 | CC(=O)Nc1cccc(C(=O)NCN(C)C)c1 | -25.6 | -25.8 | >99 |
| [O-][N+](O)=CN=C(O)NCBr | O=C(NCBr)NC[N+](=O)[O-] | -16.5 | -17.2 | >99 |
| O=C(NC=[N+]([O-])O)NCBr | O=C(NCBr)NC[N+](=O)[O-] | -14.0 | -13.6 | >99 |
| O=[N+]([O-])CNC(O)=NCBr | O=C(NCBr)NC[N+](=O)[O-] | -13.5 | -13.8 | >99 |
| O=[N+]([O-])CN=C(O)NCBr | O=C(NCBr)NC[N+](=O)[O-] | -13.5 | -14.2 | >99 |
| CC#CC(=C=O)C=[N+]([O-])O | CC#CC(=C=O)C[N+](=O)[O-] | -4.8 | -4.7 | >99 |
| NC(O)=CC(=O)C=CCF | NC(=O)CC(=O)C=CCF | -2.0 | -2.7 | 99 |
| N=C(O)C=C(O)C=CCF | NC(=O)CC(=O)C=CCF | -11.1 | -12.1 | >99 |
| N=C(O)CC(=O)C=CCF | NC(=O)CC(=O)C=CCF | -12.9 | -13.0 | >99 |
| NC(=O)C=C(O)C=CCF | NC(=O)CC(=O)C=CCF | 3.1 | 3.0 | <1 |
| CN(C)CC(Cl)=C(O)O | CN(C)CC(Cl)C(=O)O | -16.9 | -16.8 | >99 |
| Nc1ncc(Cl)[nH]1 | Nc1nc(Cl)c[nH]1 | -1.9 | -1.8 | 95 |
| N=c1[nH]cc(Cl)[nH]1 | Nc1nc(Cl)c[nH]1 | -12.7 | -12.3 | >99 |
| OC=NC(=S)NCF | O=CNC(=S)NCF | -9.0 | -9.2 | >99 |
| O=CN=C(S)NCF | O=CNC(=S)NCF | -13.2 | -12.9 | >99 |
| OC=NC(S)=NCF | O=CNC(=S)NCF | -18.8 | -18.5 | >99 |
| O=CNC(S)=NCF | O=CNC(=S)NCF | -13.6 | -13.2 | >99 |